Electron affinities of radicals, computed (isolated molecules, 298.15 K, ±0.5 kcal/mol):

radical	anion	electron affinity (kcal/mol)
[CH2]C(=O)Nc1nnns1	[CH2-]C(=O)Nc1nnns1	65.0
CC(=O)[N]c1nnns1	CC(=O)[N-]c1nnns1	92.9